Calculated reaction thermochemistry (gas phase, 298.15 K, from a machine-learned potential, ±0.04 eV):

reaction: type; reaction enthalpy (eV)
CC(=O)Nc1cc(CO)cc(C2CC2)c1 + nitric acid, O[N+](=O)[O-] -> CC(=O)Nc1cc(C2CC2)cc(CO)c1[N+](=O)[O-] + water, O: nitration of the aromatic ring with nitric acid; -1.322
CC(=O)Nc1cc(CO)cc(C2CC2)c1 + nitric acid, O[N+](=O)[O-] -> CC(=O)Nc1cc(CO)c([N+](=O)[O-])c(C2CC2)c1 + water, O: nitration of the aromatic ring with nitric acid; -1.239
CC(=O)Nc1cc(CO)cc(C2CC2)c1 -> CC(=O)Nc1cc(C=O)cc(C2CC2)c1 + hydrogen, [H][H]: loss of hydrogen from the alcohol; 0.556
CC(=O)Nc1cc(CO)cc(C2CC2)c1 + chlorine, ClCl -> CC(=O)Nc1cc(CO)cc(C2CC2)c1Cl + hydrogen chloride, Cl: chlorination of the aromatic ring; -1.297
CC(=O)Nc1cc(Cl)cc(C=O)c1 + methylamine, CN -> CN=Cc1cc(Cl)cc(NC(C)=O)c1 + water, O: imine formation with methylamine; -0.217
CC(=O)Nc1cc(Cl)cc(C=O)c1 + methanol, CO -> COC(O)c1cc(Cl)cc(NC(C)=O)c1: addition of methanol to the carbonyl group; -0.377
CC(=O)Nc1cc(Cl)cc(C=O)c1 + hydrogen peroxide, OO -> CC(=O)Nc1cc(Cl)cc(C(=O)O)c1 + water, O: oxidation of the C(=O)-H group with hydrogen peroxide; -3.775
CC(=O)Nc1cc(Cl)cc(C=O)c1 + chlorine, ClCl -> CC(=O)Nc1cc(Cl)c(Cl)c(C=O)c1 + hydrogen chloride, Cl: chlorination of the aromatic ring; -1.086
CC(=O)Nc1cc(N(C)C)cc([N+](=O)[O-])c1 + water, O -> acetic acid, CC(=O)O + CN(C)c1cc(N)cc([N+](=O)[O-])c1: hydrolysis of the C(=O)-N bond; 0.079
CC(=O)Nc1cc(N(C)C)cc([N+](=O)[O-])c1 + nitric acid, O[N+](=O)[O-] -> CC(=O)Nc1cc(N(C)C)cc([N+](=O)[O-])c1[N+](=O)[O-] + water, O: nitration of the aromatic ring with nitric acid; -0.970
CC(=O)Nc1cc(N(C)C)cc([N+](=O)[O-])c1 + nitric acid, O[N+](=O)[O-] -> CC(=O)Nc1cc(N(C)C)c([N+](=O)[O-])c([N+](=O)[O-])c1 + water, O: nitration of the aromatic ring with nitric acid; -0.682
CC(=O)Nc1cc(N(C)C)cc([N+](=O)[O-])c1 + chlorine, ClCl -> CC(=O)Nc1cc(N(C)CCl)cc([N+](=O)[O-])c1 + hydrogen chloride, Cl: chlorination of a saturated carbon; -1.392